**Computed acidities (gas phase, 298.15 K, ±0.03 eV)**

COC(Cc1ccc(N)cc1)(OC)OC(F)(F)F:

ion formed,atom,deprotonation enthalpy (eV)
COC(Cc1ccc([NH-])cc1)(OC)OC(F)(F)F,N,15.682

NC(Cc1ccccc1)C(=O)NCC1CC1:

ion formed,atom,deprotonation enthalpy (eV)
NC(Cc1ccccc1)C(=O)[N-]CC1CC1,N,15.384
N[C-](Cc1ccccc1)C(=O)NCC1CC1,C,16.132
[NH-]C(Cc1ccccc1)C(=O)NCC1CC1,N,16.262